## Calculated isomers (gas phase, 298.15 K)

### C12H25N3OS (±0.7 kcal/mol)

isomer: enthalpy above the lowest of these (kcal/mol)
CC[C@H]1S[C@@H](N(C)CNC(C)=O)C[C@H]1N(C)C: 0.0
C[C@H]1[C@H](O[C@H]2CCNC2)[C@@H](N(C)C)SC[C@H]1N: 17.1
ON[C@H]1CCNC[C@H](SC[C@H]2CCCCN2)C1: 33.4

### C14H16O3 (±0.7 kcal/mol)

COC(=O)[C@H]1CC[C@@H](Cc2ccccc2)C1=O: 0.0
COC(=O)C1=CCC[C@H]1c1ccc(OC)cc1: 21.7
C=C(C)CC(=O)/C=C(\O)c1ccc(OC)cc1: 25.9
C=C(CO/C=C/CC(=O)O)Cc1ccccc1: 27.2
C=C[C@H](CC(=O)O)O/C=C\Cc1ccccc1: 27.4
C=C(CO/C=C\Cc1ccccc1)C(=O)OC: 39.1

### C5H13NSi (±0.3 kcal/mol)

C[Si](C)(C)/C=C/N: 0.0
C=NC[Si](C)(C)C: 9.4